## Bond strengths, calculated (isolated molecules, 298.15 K, from a machine-learned potential, ±0.5 kcal/mol)

### NC(=O)CNCC(N)=O

{"bond": "N-H", "radicals_formed": "[NH]C(=O)CNCC(N)=O + [H]", "bond_dissociation_enthalpy_kcal_per_mol": 112.3}
{"bond": "C-N", "radicals_formed": "[NH2] + NC(=O)CNC[C]=O", "bond_dissociation_enthalpy_kcal_per_mol": 98.2}
{"bond": "N-H", "radicals_formed": "NC(=O)C[N]CC(N)=O + [H]", "bond_dissociation_enthalpy_kcal_per_mol": 92.9}
{"bond": "C-H", "radicals_formed": "NC(=O)[CH]NCC(N)=O + [H]", "bond_dissociation_enthalpy_kcal_per_mol": 85.2}
{"bond": "C-C", "radicals_formed": "N[C]=O + [CH2]NCC(N)=O", "bond_dissociation_enthalpy_kcal_per_mol": 80.0}
{"bond": "C-N", "radicals_formed": "[CH2]C(N)=O + [NH]CC(N)=O", "bond_dissociation_enthalpy_kcal_per_mol": 78.4}

### CN(C)N(C#N)C(=O)O

{"bond": "O-H", "radicals_formed": "CN(C)N(C#N)C([O])=O + [H]", "bond_dissociation_enthalpy_kcal_per_mol": 111.6}
{"bond": "C-O", "radicals_formed": "CN(C)N([C]=O)C#N + [OH]", "bond_dissociation_enthalpy_kcal_per_mol": 110.4}
{"bond": "C-H", "radicals_formed": "[CH2]N(C)N(C#N)C(=O)O + [H]", "bond_dissociation_enthalpy_kcal_per_mol": 98.6}
{"bond": "C-N", "radicals_formed": "CN(C)[N]C(=O)O + [C]#N", "bond_dissociation_enthalpy_kcal_per_mol": 91.4}
{"bond": "C-N", "radicals_formed": "[CH3] + C[N]N(C#N)C(=O)O", "bond_dissociation_enthalpy_kcal_per_mol": 70.2}
{"bond": "C-N", "radicals_formed": "CN(C)[N]C#N + O=[C]O", "bond_dissociation_enthalpy_kcal_per_mol": 67.7}
{"bond": "N-N", "radicals_formed": "C[N]C + N#C[N]C(=O)O", "bond_dissociation_enthalpy_kcal_per_mol": 63.1}

### c1ncc(C2CC2)cc1C1CC1

{"bond": "C-C", "radicals_formed": "[c]1cncc(C2CC2)c1 + [CH]1CC1", "bond_dissociation_enthalpy_kcal_per_mol": 112.7}
{"bond": "C-H", "radicals_formed": "[c]1c(C2CC2)cncc1C1CC1 + [H]", "bond_dissociation_enthalpy_kcal_per_mol": 110.6}
{"bond": "C-H", "radicals_formed": "[CH]1CC1c1cncc(C2CC2)c1 + [H]", "bond_dissociation_enthalpy_kcal_per_mol": 107.9}
{"bond": "C-H", "radicals_formed": "[c]1ncc(C2CC2)cc1C1CC1 + [H]", "bond_dissociation_enthalpy_kcal_per_mol": 106.0}
{"bond": "C-H", "radicals_formed": "c1ncc(C2CC2)cc1[C]1CC1 + [H]", "bond_dissociation_enthalpy_kcal_per_mol": 98.6}

### CCCC=CC(=O)CC#N

{"bond": "C-C", "radicals_formed": "[CH2]C(=O)C=CCCC + [C]#N", "bond_dissociation_enthalpy_kcal_per_mol": 112.9}
{"bond": "C-H", "radicals_formed": "CCCC=[C]C(=O)CC#N + [H]", "bond_dissociation_enthalpy_kcal_per_mol": 109.4}
{"bond": "C-H", "radicals_formed": "CCC[C]=CC(=O)CC#N + [H]", "bond_dissociation_enthalpy_kcal_per_mol": 106.6}
{"bond": "C-C", "radicals_formed": "[CH2]CC + [CH]=CC(=O)CC#N", "bond_dissociation_enthalpy_kcal_per_mol": 102.6}
{"bond": "C-H", "radicals_formed": "[CH2]CCC=CC(=O)CC#N + [H]", "bond_dissociation_enthalpy_kcal_per_mol": 102.0}
{"bond": "C-C", "radicals_formed": "[CH]=CCCC + N#CC[C]=O", "bond_dissociation_enthalpy_kcal_per_mol": 100.0}
{"bond": "C-H", "radicals_formed": "C[CH]CC=CC(=O)CC#N + [H]", "bond_dissociation_enthalpy_kcal_per_mol": 99.1}
{"bond": "C-C", "radicals_formed": "[CH3] + [CH2]CC=CC(=O)CC#N", "bond_dissociation_enthalpy_kcal_per_mol": 90.7}
{"bond": "C-H", "radicals_formed": "CCCC=CC(=O)[CH]C#N + [H]", "bond_dissociation_enthalpy_kcal_per_mol": 89.3}
{"bond": "C-H", "radicals_formed": "CC[CH]C=CC(=O)CC#N + [H]", "bond_dissociation_enthalpy_kcal_per_mol": 81.8}
{"bond": "C-C", "radicals_formed": "CCCC=C[C]=O + [CH2]C#N", "bond_dissociation_enthalpy_kcal_per_mol": 74.6}
{"bond": "C-C", "radicals_formed": "[CH2]C + [CH2]C=CC(=O)CC#N", "bond_dissociation_enthalpy_kcal_per_mol": 71.6}

### O=C(O)NC(F)F

{"bond": "C-F", "radicals_formed": "O=C(O)N[CH]F + [F]", "bond_dissociation_enthalpy_kcal_per_mol": 120.7}
{"bond": "N-H", "radicals_formed": "O=C(O)[N]C(F)F + [H]", "bond_dissociation_enthalpy_kcal_per_mol": 114.5}
{"bond": "O-H", "radicals_formed": "[O]C(=O)NC(F)F + [H]", "bond_dissociation_enthalpy_kcal_per_mol": 112.3}
{"bond": "C-O", "radicals_formed": "O=[C]NC(F)F + [OH]", "bond_dissociation_enthalpy_kcal_per_mol": 110.5}
{"bond": "C-N", "radicals_formed": "[NH]C(=O)O + F[CH]F", "bond_dissociation_enthalpy_kcal_per_mol": 105.3}
{"bond": "C-H", "radicals_formed": "O=C(O)N[C](F)F + [H]", "bond_dissociation_enthalpy_kcal_per_mol": 105.0}
{"bond": "C-N", "radicals_formed": "O=[C]O + [NH]C(F)F", "bond_dissociation_enthalpy_kcal_per_mol": 103.6}

### CC(=O)C1CC(N(C)C)OC1=O

{"bond": "C-H", "radicals_formed": "CC(=O)C1[CH]C(N(C)C)OC1=O + [H]", "bond_dissociation_enthalpy_kcal_per_mol": 98.8}
{"bond": "C-H", "radicals_formed": "[CH2]C(=O)C1CC(N(C)C)OC1=O + [H]", "bond_dissociation_enthalpy_kcal_per_mol": 96.3}
{"bond": "C-H", "radicals_formed": "CC(=O)C1C[C](N(C)C)OC1=O + [H]", "bond_dissociation_enthalpy_kcal_per_mol": 95.0}
{"bond": "C-H", "radicals_formed": "[CH2]N(C)C1CC(C(C)=O)C(=O)O1 + [H]", "bond_dissociation_enthalpy_kcal_per_mol": 94.6}
{"bond": "C-H", "radicals_formed": "CC(=O)[C]1CC(N(C)C)OC1=O + [H]", "bond_dissociation_enthalpy_kcal_per_mol": 88.8}
{"bond": "C-C", "radicals_formed": "[CH3] + CN(C)C1CC([C]=O)C(=O)O1", "bond_dissociation_enthalpy_kcal_per_mol": 88.5}
{"bond": "C-N", "radicals_formed": "CC(=O)C1C[CH]OC1=O + C[N]C", "bond_dissociation_enthalpy_kcal_per_mol": 84.3}
{"bond": "C-N", "radicals_formed": "C[N]C1CC(C(C)=O)C(=O)O1 + [CH3]", "bond_dissociation_enthalpy_kcal_per_mol": 81.8}
{"bond": "C-C", "radicals_formed": "C[C]=O + CN(C)C1C[CH]C(=O)O1", "bond_dissociation_enthalpy_kcal_per_mol": 78.0}